**Computed reaction enthalpies from bond strengths (gas phase, 298.15 K, bond dissociation enthalpies in kJ/mol, ±3 kJ/mol)**

CSc1cccc(C=CCC(C)=O)c1 + bromine (BrBr) -> CC(=O)CC=CBr + CSc1cccc(Br)c1: ΔH -3.8 kJ/mol
  broken: C-C in CSc1cccc(C=CCC(C)=O)c1 487.5, Br-Br in bromine (BrBr) 192.5
  formed: C-Br in CC(=O)CC=CBr 340.6, C-Br in CSc1cccc(Br)c1 343.2

CSc1cccc(C=CCc2ccccc2)c1 + methane (C) -> CCC=Cc1cccc(SC)c1 + benzene (c1ccccc1): ΔH 23.0 kJ/mol
  broken: C-C in CSc1cccc(C=CCc2ccccc2)c1 350.9, C-H in methane (C) 438.0
  formed: C-C in CCC=Cc1cccc(SC)c1 294.9, C-H in benzene (c1ccccc1) 471.0